## Computed isomers of C8H11N (isolated molecules, 298.15 K, ±1.7 kJ/mol)

| isomer | relative enthalpy (kJ/mol) |
| --- | --- |
| C[C@H]1C[C@H]1/C=C/CC#N | 0.0 |
| C#C[C@H]1C[C@H]1/C=C/CN | 163.2 |